Bonds broken and formed, calculated (isolated molecules, 298.15 K, bond dissociation enthalpies in kcal/mol, ±0.5 kcal/mol)

NCc1cnsc1 + methane, C -> CCc1cnsc1 + ammonia, N
Broken: C-N in NCc1cnsc1 74.2, C-H in methane, C 104.7
Formed: C-C in CCc1cnsc1 78.5, N-H in ammonia, N 107.2
ΔH = 178.9 - 185.7 = -6.8 kcal/mol